Computed proton affinity by substituent (gas phase, 298.15 K, ±0.6 kcal/mol):

substituent,molecule,product,proton affinity (kcal/mol)
nitro,CC(=O)Oc1cncc([N+](=O)[O-])c1,CC(=O)Oc1c[nH+]cc([N+](=O)[O-])c1,210.8
cyano,CC(=O)Oc1cncc(C#N)c1,CC(=O)Oc1c[nH+]cc(C#N)c1,211.2
fluoro,CC(=O)Oc1cncc(F)c1,CC(=O)Oc1c[nH+]cc(F)c1,217.6
chloro,CC(=O)Oc1cncc(Cl)c1,CC(=O)Oc1c[nH+]cc(Cl)c1,218.2
carbamoyl,CC(=O)Oc1cncc(C(N)=O)c1,CC(=O)Oc1c[nH+]cc(C(N)=O)c1,221.1
ethynyl,C#Cc1cncc(OC(C)=O)c1,C#Cc1c[nH+]cc(OC(C)=O)c1,221.8
methoxycarbonyl,COC(=O)c1cncc(OC(C)=O)c1,COC(=O)c1c[nH+]cc(OC(C)=O)c1,222.0
mercapto,CC(=O)Oc1cncc(S)c1,CC(=O)Oc1c[nH+]cc(S)c1,222.3
acetoxy,CC(=O)Oc1cncc(OC(C)=O)c1,CC(=O)Oc1c[nH+]cc(OC(C)=O)c1,223.9
methylthio,CSc1cncc(OC(C)=O)c1,CSc1c[nH+]cc(OC(C)=O)c1,226.0
methyl,CC(=O)Oc1cncc(C)c1,CC(=O)Oc1c[nH+]cc(C)c1,226.1
phenyl,CC(=O)Oc1cncc(-c2ccccc2)c1,CC(=O)Oc1c[nH+]cc(-c2ccccc2)c1,226.8
ethyl,CCc1cncc(OC(C)=O)c1,CCc1c[nH+]cc(OC(C)=O)c1,227.2
isopropyl,CC(=O)Oc1cncc(C(C)C)c1,CC(=O)Oc1c[nH+]cc(C(C)C)c1,227.5
acetamido,CC(=O)Nc1cncc(OC(C)=O)c1,CC(=O)Nc1c[nH+]cc(OC(C)=O)c1,227.5
amino,CC(=O)Oc1cncc(N)c1,CC(=O)Oc1c[nH+]cc(N)c1,228.2
benzyl,CC(=O)Oc1cncc(Cc2ccccc2)c1,CC(=O)Oc1c[nH+]cc(Cc2ccccc2)c1,228.5
tert-butyl,CC(=O)Oc1cncc(C(C)(C)C)c1,CC(=O)Oc1c[nH+]cc(C(C)(C)C)c1,228.7
aminomethyl,CC(=O)Oc1cncc(CN)c1,CC(=O)Oc1c[nH+]cc(CN)c1,229.1
dimethylamino,CC(=O)Oc1cncc(N(C)C)c1,CC(=O)Oc1c[nH+]cc(N(C)C)c1,232.9